**Geometry of C=CC[C@@H]1C=C[C@@H](C(=O)O)C=C1, C10H12O2, computed (gas phase, Å, at the energy minimum)**

Rotational constants (GHz): 2.459, 0.453, 0.404

24
C10H12O2
C 1.907 3.362 0.326
C 0.923 2.796 1.023
C 0.883 1.355 1.420
C -0.316 0.599 0.809
C -0.437 -0.766 1.412
C -0.433 -1.901 0.716
C -0.306 -1.947 -0.775
C -1.451 -2.732 -1.387
O -2.370 -3.224 -0.791
O -1.310 -2.840 -2.726
C -0.206 -0.581 -1.396
C -0.217 0.546 -0.685
H 2.767 2.787 0.006
H 1.882 4.409 0.063
H 0.073 3.401 1.324
H 0.807 1.279 2.508
H 1.807 0.856 1.122
H -1.215 1.171 1.074
H -0.529 -0.810 2.492
H -0.538 -2.849 1.226
H 0.593 -2.512 -1.052
H -2.070 -3.349 -3.036
H -0.120 -0.543 -2.473
H -0.127 1.493 -1.201